Tautomeric equilibria (calculated, isolated molecules, 298.15 K, ±0.5 kcal/mol):

tautomer A: tautomer B; ΔH (A to B) (kcal/mol); ΔG (A to B) (kcal/mol)
- CC(=O)OCNC(=O)NCO: CC(=O)OCN=C(O)NCO; 17.3; 17.7
- CC(=O)OCNC(=O)NCO: C=C(O)OCN=C(O)NCO; 45.1; 46.1
- CC(=O)OCNC(=O)NCO: C=C(O)OCNC(O)=NCO; 43.4; 44.2
- CC(=O)OCNC(=O)NCO: C=C(O)OCNC(=O)NCO; 27.0; 27.9
- CC(CS(C)(=O)=O)OC(=O)CC1CCC1: CC(CS(C)(=O)=O)OC(O)=CC1CCC1; 26.0; 25.8
- NC(=O)CC(=O)OC[N+](=O)[O-]: NC(=O)CC(=O)OC=[N+]([O-])O; 17.1; 16.4
- NC(=O)CC(=O)OC[N+](=O)[O-]: NC(O)=CC(=O)OC=[N+]([O-])O; 22.9; 23.1
- NC(=O)CC(=O)OC[N+](=O)[O-]: NC(=O)C=C(O)OC=[N+]([O-])O; 25.5; 25.1
- NC(=O)CC(=O)OC[N+](=O)[O-]: N=C(O)CC(=O)OC=[N+]([O-])O; 29.4; 29.3